Geometry of CS(=O)(=O)[C@@H]1C[C@H](S(=O)(=O)Nc2cccnc2)CCO1, C11H16N2O5S2, computed (gas phase, Å, at the energy minimum):

Rotational constants (GHz): 0.420, 0.196, 0.159

36
CS(=O)(=O)[C@@H]1C[C@H](S(=O)(=O)Nc2cccnc2)CCO1 C11H16N2O5S2
H 1.97 -4.90 0.38
H 3.03 -0.35 -1.02
C -0.67 1.66 0.84
O -1.31 -2.44 -2.04
O -2.05 1.83 0.99
H -2.38 -0.04 1.82
H -0.61 1.65 -1.30
C 1.66 -1.99 -1.29
S -0.74 -1.13 -2.14
C -0.53 3.96 2.41
H -0.60 -1.04 0.17
C -0.29 1.00 -0.48
H 0.51 -3.80 -1.33
C -1.01 -0.34 -0.56
H -0.19 3.34 3.23
H 0.79 0.89 -0.52
C -2.73 0.57 0.97
S 0.09 3.29 0.90
C 2.17 -3.89 0.05
N 0.89 -1.30 -2.27
O 1.50 3.06 1.02
C 3.26 -3.19 0.55
H -0.10 4.96 2.48
N 3.57 -1.94 0.17
H -1.61 4.01 2.35
H 1.32 -0.47 -2.64
C 2.77 -1.36 -0.73
H 3.92 -3.64 1.28
C 1.35 -3.29 -0.90
H -2.93 0.42 -1.16
C -2.51 -0.16 -0.34
O -0.42 4.07 -0.19
H -3.78 0.80 1.12
H -0.24 1.10 1.68
O -1.10 -0.23 -3.18
H -3.01 -1.13 -0.31